Cactus cut from silver, Ag28, calculated

Root-mean-square spreads of the atoms along three axes (Å): as cut 4.3 × 2.7 × 1.0, relaxed 2.7 × 2.5 × 1.4

Energy released: 10.3 eV, error not measured

As cut (Å):
Ag -4.05 -2.00 10.14
Ag -4.02 -2.04 14.20
Ag -4.06 -0.03 8.06
Ag -4.05 0.00 12.21
Ag -2.03 -2.04 8.09
Ag -2.01 -2.02 12.19
Ag 0.02 -2.02 2.04
Ag -0.01 -2.05 6.08
Ag -0.03 -2.04 10.16
Ag -0.03 -2.02 14.21
Ag 0.01 0.01 0.02
Ag -0.01 -0.01 4.06
Ag 0.01 -0.00 8.11
Ag -0.01 -0.04 12.18
Ag 2.04 -2.03 0.03
Ag 2.01 -2.04 4.05
Ag 2.02 -2.02 8.15
Ag 2.06 -2.05 12.15
Ag 2.05 -0.02 2.03
Ag 2.03 -0.01 6.06
Ag 2.04 -0.02 10.14
Ag 2.05 0.02 14.17
Ag 4.07 -2.00 6.09
Ag 4.10 0.05 4.06
Ag 6.11 -2.02 4.08
Ag 6.13 -2.01 8.12
Ag 6.08 -0.01 6.07
Ag 6.08 0.02 10.12

Relaxed (Å):
Ag (-3.98, -1.20, 9.08); Ag (-3.45, -2.30, 11.54); Ag (-2.24, 0.80, 8.22); Ag (-1.95, -0.20, 10.81); Ag (-2.43, -1.64, 6.87); Ag (-1.67, -2.64, 9.45); Ag (-0.91, -2.23, 4.67); Ag (-0.13, -3.21, 7.09); Ag (1.02, -3.13, 9.59); Ag (0.70, -0.89, 11.16); Ag (-1.13, -0.11, 3.00); Ag (-0.84, 0.38, 5.78); Ag (0.04, -0.73, 8.32); Ag (-0.01, 1.50, 9.88); Ag (0.70, -2.21, 2.46); Ag (1.75, -2.86, 5.03); Ag (2.50, -1.90, 7.62); Ag (3.23, -1.89, 10.57); Ag (1.29, -0.18, 4.14); Ag (1.82, 0.67, 6.66); Ag (2.48, 0.49, 9.32); Ag (2.93, 0.53, 11.95); Ag (4.24, -3.43, 6.22); Ag (3.69, -0.87, 5.14); Ag (6.16, -1.43, 6.16); Ag (5.12, -2.16, 8.60); Ag (4.51, 0.33, 7.49); Ag (5.13, 0.08, 10.25)

* * *

Cross cut from potassium bromide, K30Br30, heated, 1.5 ps at each temperature

| temperature (K) | bonds left from before heating | pieces | outcome |
| --- | --- | --- | --- |
| 300 | 99% | 1 | bends but holds |
| 700 | 94% | 1 | bends but holds |
| 1100 | 85% | 1 | bends but holds |
| 1600 | 69% | 1 | loses its order |
| 2200 | 47% | 1 | loses its order |

* * *

Octopus cut from germanium, Ge28H32, heated, 1.5 ps at each temperature

| temperature (K) | bonds left from before heating | pieces | outcome |
| --- | --- | --- | --- |
| 300 | 100% | 1 | holds its shape |
| 700 | 100% | 1 | holds its shape |
| 1100 | 100% | 1 | holds its shape |
| 1600 | 100% | 1 | bends but holds |
| 2200 | 100% | 1 | holds its shape |

* * *

Pretzel cut from germanium, Ge93H124, heated, 1.5 ps at each temperature

temperature (K),bonds left from before heating,pieces,outcome
300,100%,1,holds its shape
700,100%,1,holds its shape
1100,100%,1,holds its shape
1600,100%,1,holds its shape
2200,98%,1,holds its shape